# Conformers of C[C@@H](Br)[C@@H]1C[C@H](C(F)(F)F)N1, computed (isolated molecules, atoms numbered as in the SMILES, hydrogens last, ±0.4 kJ/mol)

conformer  shape                                energy above the lowest (kJ/mol)
1          C1-C2-C4-C5 168°; C5-C6-C7-F8 -47°   0.00
2          C1-C2-C4-C5 55°; C5-C6-C7-F8 -47°    4.74
3          C1-C2-C4-C5 -70°; C5-C6-C7-F8 -46°   11.91
4          C1-C2-C4-C5 -66°; C5-C6-C7-F8 -173°  17.05
5          C1-C2-C4-C5 51°; C5-C6-C7-F8 71°     23.58